## Computed reaction enthalpies from bond strengths (isolated molecules, 298.15 K, bond dissociation enthalpies in kcal/mol, ±0.5 kcal/mol)

CC(=O)COC(=O)C(N)O + hydrogen sulfide, S → methanethiol, CS + NC(O)C(=O)OCC=O
Broken: C-C in CC(=O)COC(=O)C(N)O 85.7, S-H in hydrogen sulfide, S 90.9
Formed: C-S in methanethiol, CS 74.4, C-H in NC(O)C(=O)OCC=O 89.6
ΔH = 176.6 - 164.0 = 12.6 kcal/mol